Computed conformers (gas phase, atoms numbered as in the SMILES, hydrogens last, from a machine-learned potential, ±0.1 kcal/mol):

O=CCCC(=O)F

conformer: shape, ΔE (kcal/mol)
1: O1-C2-C3-C4 6°; C2-C3-C4-C5 70°; C3-C4-C5-O6 11°, 0.00
2: O1-C2-C3-C4 0°; C2-C3-C4-C5 179°; C3-C4-C5-O6 0°, 0.39
3: O1-C2-C3-C4 103°; C2-C3-C4-C5 68°; C3-C4-C5-O6 1°, 2.51
4: O1-C2-C3-C4 120°; C2-C3-C4-C5 172°; C3-C4-C5-O6 -4°, 2.57
5: O1-C2-C3-C4 1°; C2-C3-C4-C5 -180°; C3-C4-C5-O6 -177°, 2.63

COC(=O)c1cnc(O)cn1

1: C1-O2-C3-O4 0°; O2-C3-C5-C6 -180°; N7-C8-O9-H16 0°, 0.00
2: C1-O2-C3-O4 0°; O2-C3-C5-C6 -1°; N7-C8-O9-H16 0°, 1.00
3: C1-O2-C3-O4 0°; O2-C3-C5-C6 -180°; N7-C8-O9-H16 -180°, 4.57
4: C1-O2-C3-O4 0°; O2-C3-C5-C6 1°; N7-C8-O9-H16 -180°, 5.42

CC(=O)O/C=N\O

1: C1-C2-O4-C5 -180°; C2-O4-C5-N6 180°; C5-N6-O7-H12 -180°, 0.00
2: C1-C2-O4-C5 -179°; C2-O4-C5-N6 -179°; C5-N6-O7-H12 180°, 0.47
3: C1-C2-O4-C5 -180°; C2-O4-C5-N6 179°; C5-N6-O7-H12 0°, 2.48
4: C1-C2-O4-C5 -6°; C2-O4-C5-N6 167°; C5-N6-O7-H12 -180°, 7.17

O[C@@H]1CSCC[C@@H]1C[C@@H]1CC[C@@H]2CCCC[C@@H]21

1: H18-O1-C2-C3 42°; C6-C7-C8-C9 63°; C7-C8-C9-C10 -180°; O1 on C2 axial; C8 on C7 equatorial; C11 on C12 axial; C9 on C17 equatorial, 0.00
2: H18-O1-C2-C3 41°; C6-C7-C8-C9 -52°; C7-C8-C9-C10 -160°; O1 on C2 axial; C8 on C7 equatorial; C11 on C12 axial; C9 on C17 equatorial, 3.11
3: H18-O1-C2-C3 43°; C6-C7-C8-C9 -176°; C7-C8-C9-C10 -57°, 4.57
4: H18-O1-C2-C3 41°; C6-C7-C8-C9 162°; C7-C8-C9-C10 -158°, 4.91
5: H18-O1-C2-C3 42°; C6-C7-C8-C9 58°; C7-C8-C9-C10 -89°, 5.90

C#CCCC(=O)N(C)Cc1ccncc1

1: C2-C3-C4-C5 179°; C3-C4-C5-O6 -2°; C4-C5-N7-C8 11°; C5-N7-C9-C10 -94°; N7-C9-C10-C11 71°, 0.00
2: C2-C3-C4-C5 -179°; C3-C4-C5-O6 6°; C4-C5-N7-C8 -6°; C5-N7-C9-C10 99°; N7-C9-C10-C11 -60°, 0.06
3: C2-C3-C4-C5 65°; C3-C4-C5-O6 68°; C4-C5-N7-C8 8°; C5-N7-C9-C10 -102°; N7-C9-C10-C11 49°, 0.25
4: C2-C3-C4-C5 -180°; C3-C4-C5-O6 3°; C4-C5-N7-C8 177°; C5-N7-C9-C10 89°; N7-C9-C10-C11 -14°, 0.38

OB(O)c1cc(C2CCC2)no1

1: H13-O1-B2-O3 -180°; O1-B2-O3-H14 0°; O1-B2-C4-C5 -179°; C5-C6-C7-C8 54°, 0.00
2: H13-O1-B2-O3 180°; O1-B2-O3-H14 0°; O1-B2-C4-C5 179°; C5-C6-C7-C8 173°, 0.43
3: H13-O1-B2-O3 0°; O1-B2-O3-H14 -180°; O1-B2-C4-C5 -1°; C5-C6-C7-C8 134°, 0.69